Conformers of OC[C@@H]1C[C@H]1S (calculated, isolated molecules, atoms numbered as in the SMILES, hydrogens last, machine-learned potential, ±0.1 kcal/mol):

conformer  shape                                                  ΔE (kcal/mol)
1          H7-O1-C2-C3 -53°; O1-C2-C3-C4 154°; C4-C5-S6-H14 -74°  0.00
2          H7-O1-C2-C3 -55°; O1-C2-C3-C4 154°; C4-C5-S6-H14 142°  0.11
3          H7-O1-C2-C3 52°; O1-C2-C3-C4 -84°; C4-C5-S6-H14 -75°   0.26
4          H7-O1-C2-C3 52°; O1-C2-C3-C4 -83°; C4-C5-S6-H14 144°   0.28
5          H7-O1-C2-C3 177°; O1-C2-C3-C4 33°; C4-C5-S6-H14 -75°   0.71